Distorted molecules, calculated positions (Å), displacements from the relaxed shape (Å), forces (eV/Å, ±0.009) and work on the way back, half of force times distance (eV). Atoms in the order of the SMILES, hydrogens last

CC(C)C(=O)CCC(=O)c1ccc(C#N)cc1

atom x y z dx dy dz Fx Fy Fz work
C1 -3.56 -1.09 0.44 0.00 0.00 0.00 -0.17 0.19 0.09 0.00
C2 -3.56 0.18 -0.42 0.00 0.00 0.00 0.11 -1.65 -2.30 0.00
C3 -4.54 1.19 -0.09 -0.12 -0.08 -0.29 3.26 1.97 7.09 1.30
C4 -2.12 0.62 -0.59 0.00 0.00 0.00 -0.01 0.40 0.18 0.00
O5 -1.61 1.45 0.14 0.00 0.00 0.00 -0.07 -0.07 -0.08 0.00
C6 -1.33 -0.02 -1.71 0.00 0.00 0.00 -0.01 -0.04 0.05 0.00
C7 0.16 0.16 -1.52 0.00 0.00 0.00 -0.03 -0.02 0.04 0.00
C8 0.66 -0.61 -0.31 0.00 0.00 0.00 -0.01 -0.01 0.02 0.00
O9 -0.05 -1.41 0.26 0.00 0.00 0.00 0.01 0.02 -0.01 0.00
C10 2.06 -0.37 0.16 0.00 0.00 0.00 -0.01 -0.01 0.01 0.00
C11 2.94 0.46 -0.52 0.00 0.00 0.00 0.01 0.00 0.01 0.00
C12 4.23 0.65 -0.04 0.00 0.00 0.00 0.00 0.00 0.00 0.00
C13 4.64 0.01 1.12 0.00 0.00 0.00 -0.01 -0.01 0.01 0.00
C14 5.97 0.20 1.62 0.00 0.00 0.00 0.02 0.00 0.00 0.00
N15 7.04 0.36 2.02 0.00 0.00 0.00 -0.01 0.00 -0.01 0.00
C16 3.76 -0.83 1.81 0.00 0.00 0.00 0.01 0.00 0.01 0.00
C17 2.47 -1.02 1.33 0.00 0.00 0.00 0.00 0.01 -0.02 0.00
H18 -3.20 -0.86 1.44 0.00 0.00 0.00 -0.01 0.05 0.04 0.00
H19 -2.92 -1.87 0.03 0.00 0.00 0.00 -0.01 0.10 -0.03 0.00
H20 -4.58 -1.48 0.52 0.00 0.00 0.00 -0.01 -0.01 0.01 0.00
H21 -3.94 -0.08 -1.42 0.00 0.00 0.00 0.72 -0.88 -0.51 0.00
H22 -5.44 0.92 0.32 0.00 0.00 0.00 -2.22 -0.84 -0.10 0.00
H23 -4.43 2.16 -0.42 0.00 0.00 0.00 -0.16 1.46 -1.57 0.00
H24 -4.02 1.54 1.18 0.00 0.00 0.00 -1.36 -0.68 -2.88 0.00
H25 -1.66 0.44 -2.64 0.00 0.00 0.00 -0.02 0.01 0.00 0.00
H26 -1.60 -1.08 -1.77 0.00 0.00 0.00 -0.01 -0.01 -0.01 0.00
H27 0.40 1.21 -1.39 0.00 0.00 0.00 0.01 0.02 0.00 0.00
H28 0.71 -0.19 -2.40 0.00 0.00 0.00 0.00 0.00 -0.02 0.00
H29 2.63 0.97 -1.42 0.00 0.00 0.00 -0.01 0.01 -0.01 0.00
H30 4.92 1.30 -0.57 0.00 0.00 0.00 0.01 0.01 -0.01 0.00
H31 4.09 -1.33 2.71 0.00 0.00 0.00 0.00 0.00 -0.01 0.00
H32 1.77 -1.66 1.84 0.00 0.00 0.00 -0.01 -0.01 0.01 0.00

Sum of the work: 1.30 eV. Energy above the relaxed shape: 1.77 eV

CC(=O)C/C=C/[C@H](O)Cc1ccccc1

atom x y z dx dy dz Fx Fy Fz work
C1 0.04 2.01 1.65 0.02 0.01 0.00 0.30 0.39 0.74 0.00
C2 -0.13 1.12 2.84 0.02 0.00 -0.02 -0.63 0.60 -0.45 0.00
O3 0.45 1.35 3.87 -0.01 0.04 -0.02 0.72 0.04 1.12 0.01
C4 -1.10 -0.02 2.73 0.03 0.02 0.00 -0.25 -0.37 -2.00 0.01
C5 -0.59 -1.02 1.67 0.06 0.00 -0.02 -2.70 1.29 0.46 0.09
C6 -1.31 -1.36 0.59 0.02 -0.01 -0.01 -0.10 0.31 0.81 0.01
C7 -0.83 -2.32 -0.42 0.02 -0.02 0.04 -1.45 0.29 -1.71 0.05
O8 0.38 -2.90 -0.08 0.01 0.03 0.04 0.74 -0.90 0.60 0.00
C9 -0.67 -1.58 -1.83 -0.02 0.03 -0.02 1.63 -1.54 1.55 0.05
C10 0.19 -0.37 -1.73 -0.01 0.00 0.03 0.39 1.05 -0.61 0.01
C11 1.55 -0.42 -1.43 -0.01 0.01 0.02 0.56 -1.63 0.19 0.01
C12 2.36 0.70 -1.44 0.02 -0.02 -0.03 -2.32 2.09 -0.51 0.04
C13 1.78 1.97 -1.73 0.01 0.01 -0.04 -0.12 -1.25 0.63 0.02
C14 0.39 2.02 -1.97 -0.02 -0.02 0.03 1.88 2.81 -0.77 0.06
C15 -0.33 0.89 -2.02 0.03 0.01 0.01 -2.95 -1.55 -0.05 0.05
H16 0.72 2.83 1.87 0.01 0.02 -0.01 -0.06 -0.21 -0.03 0.00
H17 0.40 1.42 0.84 -0.01 0.01 0.02 0.44 -0.48 -0.96 0.01
H18 -0.91 2.40 1.35 0.03 0.00 0.02 -0.61 0.22 -0.19 0.01
H19 -1.21 -0.46 3.69 -0.01 0.04 -0.02 0.11 -0.65 1.05 0.02
H20 -2.10 0.35 2.44 0.01 0.00 0.00 0.51 -0.05 -0.06 0.00
H21 0.33 -1.46 1.84 0.00 -0.01 -0.02 1.82 -0.70 0.27 0.00
H22 -2.30 -0.92 0.45 0.01 -0.02 0.04 0.23 -0.06 -0.07 0.00
H23 -1.61 -3.09 -0.62 0.02 -0.02 -0.01 0.41 0.28 0.28 0.00
H24 0.27 -3.41 0.75 0.02 -0.03 0.02 -0.01 0.53 -0.80 0.02
H25 -1.61 -1.36 -2.24 0.02 -0.01 -0.03 -1.26 0.40 -0.22 0.01
H26 -0.22 -2.33 -2.48 -0.01 0.02 0.00 0.09 0.07 -0.01 0.00
H27 2.00 -1.40 -1.22 -0.01 -0.01 0.02 -0.22 0.51 -0.05 0.00
H28 3.36 0.67 -1.16 -0.03 0.01 0.02 1.64 -0.31 0.27 0.02
H29 2.39 2.87 -1.68 0.02 0.01 -0.01 -0.23 -0.19 -0.14 0.00
H30 -0.03 3.03 -2.24 0.01 0.04 -0.02 0.15 -1.17 0.44 0.03
H31 -1.44 0.92 -2.27 -0.03 -0.02 0.00 1.28 0.17 0.23 0.02

Sum of the work: 0.55 eV. Energy above the relaxed shape: 0.57 eV

O=[N+]([O-])c1ccc(/C=C\C=C/CCO)cc1

atom x y z dx dy dz Fx Fy Fz work
O1 -3.27 -1.51 5.03 0.03 -0.01 0.03 0.25 -0.73 -0.50 0.00
N2 -2.79 -2.12 4.07 0.01 -0.02 0.02 -0.11 2.56 0.11 0.03
O3 -2.65 -3.30 3.98 0.01 0.01 -0.01 -0.02 -1.91 0.30 0.01
C4 -2.33 -1.31 2.94 0.02 -0.01 0.03 0.24 0.58 -1.42 0.02
C5 -2.47 0.08 2.97 0.00 0.00 0.00 -0.25 -0.75 1.23 0.00
C6 -2.04 0.83 1.90 0.00 0.00 0.02 0.25 -0.01 -0.98 0.01
C7 -1.48 0.21 0.75 0.00 0.00 0.00 0.14 0.61 0.21 0.00
C8 -1.02 1.04 -0.37 0.03 -0.01 0.00 -2.13 1.09 0.70 0.04
C9 0.03 0.85 -1.15 -0.01 -0.02 -0.01 1.62 0.43 -0.78 0.01
C10 1.08 -0.13 -0.93 0.01 0.01 0.03 1.24 -0.59 -1.51 0.02
C11 2.11 -0.38 -1.83 0.03 0.00 -0.02 -1.45 -0.32 2.33 0.05
C12 2.34 0.34 -3.09 -0.01 0.02 0.01 0.70 -0.76 -1.35 0.02
C13 3.44 1.39 -2.94 0.02 -0.01 -0.01 -1.13 0.94 -0.13 0.02
O14 2.99 2.45 -2.08 0.00 0.02 -0.02 -0.08 -1.57 1.73 0.03
C15 -1.41 -1.17 0.71 0.00 0.02 -0.01 -0.11 -0.32 0.31 0.00
C16 -1.82 -1.94 1.79 0.02 0.01 -0.01 -0.53 -0.60 1.36 0.02
H17 -2.90 0.52 3.87 -0.02 -0.03 0.02 0.15 0.05 -0.38 0.01
H18 -2.14 1.90 1.90 -0.02 -0.01 0.00 0.00 0.08 0.10 0.00
H19 -1.65 1.93 -0.57 0.02 0.01 0.00 0.52 -0.74 0.17 0.00
H20 0.20 1.63 -1.93 -0.01 0.04 0.00 -0.05 -0.73 0.46 0.01
H21 1.04 -0.74 -0.02 0.01 -0.02 0.02 0.02 0.29 -0.31 0.01
H22 2.83 -1.17 -1.54 0.02 -0.04 -0.02 -0.26 0.48 -0.19 0.01
H23 2.69 -0.40 -3.86 -0.01 0.00 -0.02 -0.29 0.54 0.52 0.00
H24 1.43 0.79 -3.49 -0.01 0.00 0.00 0.01 0.13 0.06 0.00
H25 4.35 0.94 -2.59 0.00 -0.01 -0.02 0.49 -0.16 0.21 0.00
H26 3.60 1.89 -3.88 -0.02 0.01 0.00 0.28 -0.09 -0.36 0.00
H27 2.77 1.97 -1.22 0.00 -0.06 -0.01 0.30 1.18 -1.41 0.03
H28 -1.05 -1.67 -0.17 -0.01 0.01 0.00 0.12 -0.07 -0.31 0.00
H29 -1.80 -3.03 1.78 -0.01 0.00 -0.01 0.11 0.41 -0.18 0.00

Sum of the work: 0.34 eV. Energy above the relaxed shape: 0.35 eV

C=CC/C=C\OCC(=C)F

atom x y z dx dy dz Fx Fy Fz work
C1 2.35 -0.33 -1.77 0.07 0.01 -0.27 -7.81 -5.30 6.58 1.19
C2 2.09 -1.44 -0.77 0.10 0.04 0.10 -2.03 3.43 -5.37 0.30
C3 0.71 -1.98 -0.52 0.11 -0.01 0.04 -0.67 3.24 -1.15 0.08
C4 -0.48 -1.40 -1.26 0.01 -0.25 -0.10 -4.67 5.22 2.31 0.79
C5 -1.56 -0.61 -0.39 -0.23 -0.22 0.07 5.39 -4.09 -7.62 0.44
O6 -1.28 -0.35 0.79 0.03 0.01 -0.12 -0.58 1.69 7.39 0.44
C7 -2.05 0.86 1.56 -0.14 0.08 0.09 3.66 -1.91 -7.22 0.66
C8 -1.05 1.88 1.39 -0.06 -0.08 -0.08 3.16 3.89 1.27 0.30
C9 0.34 1.93 1.20 0.07 -0.09 0.13 -4.26 1.86 -0.70 0.28
F10 -1.74 3.02 1.89 -0.13 -0.03 -0.09 1.13 -0.77 -0.64 0.03
H11 3.27 -0.18 -1.87 -0.04 -0.12 -0.19 7.26 1.89 -1.36 0.13
H12 1.57 0.42 -1.63 0.06 0.10 0.23 0.18 -0.10 -1.14 0.13
H13 2.74 -2.17 -0.44 -0.06 -0.06 0.08 2.45 -1.06 0.39 0.03
H14 0.59 -1.99 0.52 0.11 0.03 -0.01 -0.82 0.36 1.75 0.05
H15 0.46 -2.93 -0.79 -0.06 0.08 0.12 1.19 -3.93 -0.83 0.24
H16 -0.63 -1.07 -2.37 -0.02 0.07 -0.14 0.70 -1.34 2.09 0.20
H17 -1.99 0.12 -0.97 0.11 -0.09 -0.04 -2.04 1.45 -1.39 0.15
H18 -2.85 1.12 0.93 -0.02 0.07 -0.02 -1.68 -0.18 0.26 -0.01
H19 -1.99 0.58 2.49 0.18 0.05 -0.01 -1.21 -1.78 4.96 0.18
H20 0.82 2.96 1.04 0.00 0.01 -0.09 -0.60 -2.04 0.54 0.03
H21 0.58 1.04 0.67 -0.17 -0.10 0.00 1.24 -0.53 -0.12 0.08

Sum of the work: 5.72 eV. Energy above the relaxed shape: 6.54 eV